**Bonds broken and formed, computed (gas phase, 298.15 K, bond dissociation enthalpies in kJ/mol, ±2 kJ/mol)**

C#CN1CCC(C(=O)OC)C1 + O → C#CN1CCC(C(=O)O)C1 + CO; broken C-O in C#CN1CCC(C(=O)OC)C1 421.6, O-H in O 496.4; formed C-O in C#CN1CCC(C(=O)O)C1 458.3, O-H in CO 438.1; ΔH 918.0 - 896.4 = 21.6 kJ/mol